# Computed bond lengths and angles (isolated molecules, atoms numbered as in the SMILES, hydrogens last)

## O=S(=O)(N[C@H]1CCC[C@H]2[C@H]3CNCC[C@H]3O[C@@H]21)c1ccccn1

| bond | length (Å) |
| --- | --- |
| O1=S2 | 1.428 |
| S2=O3 | 1.425 |
| S2-N4 | 1.620 |
| N4-C5 | 1.460 |
| C5-C6 | 1.535 |
| C6-C7 | 1.531 |
| C7-C8 | 1.532 |
| C8-C9 | 1.516 |
| C9-C10 | 1.527 |
| C10-C11 | 1.534 |
| C11-N12 | 1.458 |
| N12-C13 | 1.459 |
| C13-C14 | 1.523 |
| C14-C15 | 1.515 |
| C15-O16 | 1.442 |
| O16-C17 | 1.420 |
| S2-C18 | 1.781 |
| C18:C19 | 1.386 |
| C19:C20 | 1.388 |
| C20:C21 | 1.389 |
| C21:C22 | 1.391 |
| C22:N23 | 1.334 |
| C17-C5 | 1.515 |
| N23:C18 | 1.328 |
| C17-C9 | 1.522 |
| C15-C10 | 1.535 |

| angle | value (degrees) |
| --- | --- |
| O1-S2-O3 | 121.6 |
| O1-S2-N4 | 107.8 |
| O1-S2-C18 | 107.6 |
| O3-S2-N4 | 106.5 |
| O3-S2-C18 | 105.8 |
| N4-S2-C18 | 106.6 |
| S2-N4-C5 | 123.4 |
| N4-C5-C6 | 107.7 |
| N4-C5-C17 | 115.1 |
| C6-C5-C17 | 107.1 |
| C5-C6-C7 | 113.9 |
| C6-C7-C8 | 112.7 |
| C7-C8-C9 | 107.2 |
| C8-C9-C10 | 123.2 |

## O=S(=O)(N[C@H]1CCC[C@H]2CCCN[C@H]2CN1)[C@H]1CCSC1

| bond | length (Å) |
| --- | --- |
| O1=S2 | 1.429 |
| S2=O3 | 1.435 |
| S2-N4 | 1.637 |
| N4-C5 | 1.465 |
| C5-C6 | 1.522 |
| C6-C7 | 1.533 |
| C7-C8 | 1.523 |
| C8-C9 | 1.539 |
| C9-C10 | 1.539 |
| C10-C11 | 1.532 |
| C11-C12 | 1.523 |
| C12-N13 | 1.459 |
| N13-C14 | 1.455 |
| C14-C15 | 1.536 |
| C15-N16 | 1.458 |
| S2-C17 | 1.777 |
| C17-C18 | 1.526 |
| C18-C19 | 1.523 |
| C19-S20 | 1.827 |
| S20-C21 | 1.824 |
| N16-C5 | 1.452 |
| C21-C17 | 1.521 |
| C14-C9 | 1.538 |

| angle | value (degrees) |
| --- | --- |
| O1-S2-O3 | 120.5 |
| O1-S2-N4 | 106.6 |
| O1-S2-C17 | 108.9 |
| O3-S2-N4 | 110.3 |
| O3-S2-C17 | 106.3 |
| N4-S2-C17 | 102.8 |
| S2-N4-C5 | 119.0 |
| N4-C5-C6 | 109.1 |
| N4-C5-N16 | 109.2 |
| C6-C5-N16 | 111.0 |
| C5-C6-C7 | 111.9 |
| C6-C7-C8 | 113.7 |
| C7-C8-C9 | 117.4 |
| C8-C9-C10 | 108.5 |

## O=S(=O)(N[C@H]1CCC[C@@H]2CCCN[C@H]2CN1)[C@H]1CCSC1

| bond | length (Å) |
| --- | --- |
| O1=S2 | 1.434 |
| S2=O3 | 1.429 |
| S2-N4 | 1.636 |
| N4-C5 | 1.464 |
| C5-C6 | 1.526 |
| C6-C7 | 1.535 |
| C7-C8 | 1.530 |
| C8-C9 | 1.532 |
| C9-C10 | 1.538 |
| C10-C11 | 1.524 |
| C11-C12 | 1.537 |
| C12-N13 | 1.461 |
| N13-C14 | 1.461 |
| C14-C15 | 1.531 |
| C15-N16 | 1.457 |
| S2-C17 | 1.778 |
| C17-C18 | 1.523 |
| C18-C19 | 1.524 |
| C19-S20 | 1.826 |
| S20-C21 | 1.823 |
| N16-C5 | 1.451 |
| C21-C17 | 1.524 |
| C14-C9 | 1.544 |

| angle | value (degrees) |
| --- | --- |
| O1-S2-O3 | 120.9 |
| O1-S2-N4 | 109.2 |
| O1-S2-C17 | 107.6 |
| O3-S2-N4 | 106.8 |
| O3-S2-C17 | 107.5 |
| N4-S2-C17 | 103.4 |
| S2-N4-C5 | 120.1 |
| N4-C5-C6 | 108.4 |
| N4-C5-N16 | 108.7 |
| C6-C5-N16 | 112.1 |
| C5-C6-C7 | 113.8 |
| C6-C7-C8 | 115.6 |
| C7-C8-C9 | 118.3 |
| C8-C9-C10 | 109.8 |

## O=S(=O)(N[C@H]1CCC[C@@H]2CCCO[C@H]21)c1ccon1

| bond | length (Å) |
| --- | --- |
| O1=S2 | 1.424 |
| S2=O3 | 1.420 |
| S2-N4 | 1.620 |
| N4-C5 | 1.477 |
| C5-C6 | 1.526 |
| C6-C7 | 1.524 |
| C7-C8 | 1.525 |
| C8-C9 | 1.524 |
| C9-C10 | 1.524 |
| C10-C11 | 1.525 |
| C11-C12 | 1.518 |
| C12-O13 | 1.422 |
| O13-C14 | 1.420 |
| S2-C15 | 1.769 |
| C15:C16 | 1.419 |
| C16:C17 | 1.353 |
| C17:O18 | 1.344 |
| O18:N19 | 1.386 |
| C14-C5 | 1.522 |
| N19:C15 | 1.310 |
| C14-C9 | 1.525 |

| angle | value (degrees) |
| --- | --- |
| O1-S2-O3 | 122.5 |
| O1-S2-N4 | 106.7 |
| O1-S2-C15 | 104.9 |
| O3-S2-N4 | 108.5 |
| O3-S2-C15 | 107.7 |
| N4-S2-C15 | 105.3 |
| S2-N4-C5 | 120.4 |
| N4-C5-C6 | 112.4 |
| N4-C5-C14 | 106.7 |
| C6-C5-C14 | 110.1 |
| C5-C6-C7 | 112.3 |
| C6-C7-C8 | 111.1 |
| C7-C8-C9 | 110.9 |
| C8-C9-C10 | 113.5 |

## O=S(=O)(N[C@H]1CCC[C@@H]2CCCO[C@@H]21)c1ccon1

| bond | length (Å) |
| --- | --- |
| O1=S2 | 1.422 |
| S2=O3 | 1.424 |
| S2-N4 | 1.607 |
| N4-C5 | 1.471 |
| C5-C6 | 1.523 |
| C6-C7 | 1.525 |
| C7-C8 | 1.525 |
| C8-C9 | 1.529 |
| C9-C10 | 1.527 |
| C10-C11 | 1.524 |
| C11-C12 | 1.516 |
| C12-O13 | 1.429 |
| O13-C14 | 1.422 |
| S2-C15 | 1.771 |
| C15:C16 | 1.420 |
| C16:C17 | 1.352 |
| C17:O18 | 1.344 |
| O18:N19 | 1.388 |
| C14-C5 | 1.533 |
| N19:C15 | 1.306 |
| C14-C9 | 1.528 |

| angle | value (degrees) |
| --- | --- |
| O1-S2-O3 | 121.4 |
| O1-S2-N4 | 107.3 |
| O1-S2-C15 | 106.4 |
| O3-S2-N4 | 109.6 |
| O3-S2-C15 | 104.4 |
| N4-S2-C15 | 106.8 |
| S2-N4-C5 | 123.7 |
| N4-C5-C6 | 113.3 |
| N4-C5-C14 | 105.1 |
| C6-C5-C14 | 109.4 |
| C5-C6-C7 | 109.6 |
| C6-C7-C8 | 110.9 |
| C7-C8-C9 | 112.6 |
| C8-C9-C10 | 113.9 |

## O=S(=O)(N[C@H]1CCC[C@H]2NCC[C@H]21)c1cnc[nH]1

| bond | length (Å) |
| --- | --- |
| O1=S2 | 1.424 |
| S2=O3 | 1.429 |
| S2-N4 | 1.609 |
| N4-C5 | 1.473 |
| C5-C6 | 1.535 |
| C6-C7 | 1.538 |
| C7-C8 | 1.527 |
| C8-C9 | 1.528 |
| C9-N10 | 1.468 |
| N10-C11 | 1.465 |
| C11-C12 | 1.534 |
| C12-C13 | 1.544 |
| S2-C14 | 1.741 |
| C14:C15 | 1.371 |
| C15:N16 | 1.372 |
| N16:C17 | 1.315 |
| C17:N18 | 1.355 |
| C13-C5 | 1.527 |
| N18:C14 | 1.373 |
| C13-C9 | 1.543 |

| angle | value (degrees) |
| --- | --- |
| O1-S2-O3 | 123.2 |
| O1-S2-N4 | 107.7 |
| O1-S2-C14 | 106.4 |
| O3-S2-N4 | 106.3 |
| O3-S2-C14 | 105.4 |
| N4-S2-C14 | 107.0 |
| S2-N4-C5 | 120.5 |
| N4-C5-C6 | 111.1 |
| N4-C5-C13 | 109.3 |
| C6-C5-C13 | 110.0 |
| C5-C6-C7 | 112.6 |
| C6-C7-C8 | 111.7 |
| C7-C8-C9 | 109.6 |
| C8-C9-N10 | 113.5 |